## Calculated electron affinities of radicals (gas phase, 298.15 K, from a machine-learned potential, ±0.5 kcal/mol)

radical	anion	electron affinity (kcal/mol)
CN(C)COCC[NH]	CN(C)COCC[NH-]	22.8
CC(=O)Oc1ccc2ccc(C[NH])cc2n1	CC(=O)Oc1ccc2ccc(C[NH-])cc2n1	31.1
C=CCC(=O)[CH]OC	C=CCC(=O)[CH-]OC	36.4
O=C[CH]NC(=O)NCC=O	O=C[CH-]NC(=O)NCC=O	42.4
C=C[CH]C(=O)COC	C=C[CH-]C(=O)COC	44.3
[CH2]C(=O)Oc1ccc2ccc(CN)cc2n1	[CH2-]C(=O)Oc1ccc2ccc(CN)cc2n1	55.1
CN(C)COC(=O)[CH]C(N)=O	CN(C)COC(=O)[CH-]C(N)=O	60.0
N#C[C]1CNC1=O	N#C[C-]1CNC1=O	63.0
CP(C)C1=N[N]C(c2ccccc2)=C1	CP(C)c1cc(-c2ccccc2)[n-]n1	70.6
O=CC[N]C(=O)NCC=O	O=CC[N-]C(=O)NCC=O	72.8
CN(C)COC(=O)CC([NH])=O	CN(C)COC(=O)CC([NH-])=O	75.9
N#CC1C[N]C1=O	N#CC1C[N-]C1=O	80.8